Effects of one substituent, computed (gas phase, 298.15 K, from a machine-learned potential, ±3 kJ/mol)

Bond dissociation enthalpy

substituent: molecule, product, bond dissociation enthalpy (kJ/mol)
- phenyl: c1ccc(Cc2ccc(-c3ccccc3)o2)cc1, [c]1cc(Cc2ccccc2)oc1-c1ccccc1 + [H], 499.5
- isopropyl: CC(C)c1ccc(Cc2ccccc2)o1, CC(C)c1[c]cc(Cc2ccccc2)o1 + [H], 499.8
- H: c1ccc(Cc2ccco2)cc1 (2-benzylfuran), [c]1coc(Cc2ccccc2)c1 + [H], 500.9
- vinyl: C=Cc1ccc(Cc2ccccc2)o1, C=Cc1[c]cc(Cc2ccccc2)o1 + [H], 501.0
- methylthio: CSc1ccc(Cc2ccccc2)o1, CSc1[c]cc(Cc2ccccc2)o1 + [H], 501.9
- mercapto: Sc1ccc(Cc2ccccc2)o1, Sc1[c]cc(Cc2ccccc2)o1 + [H], 502.5
- ethynyl: C#Cc1ccc(Cc2ccccc2)o1, C#Cc1[c]cc(Cc2ccccc2)o1 + [H], 503.1
- carboxy: O=C(O)c1ccc(Cc2ccccc2)o1, O=C(O)c1[c]cc(Cc2ccccc2)o1 + [H], 504.4
- methoxy: COc1ccc(Cc2ccccc2)o1, COc1[c]cc(Cc2ccccc2)o1 + [H], 504.9
- dimethoxyphosphoryl: COP(=O)(OC)c1ccc(Cc2ccccc2)o1, COP(=O)(OC)c1[c]cc(Cc2ccccc2)o1 + [H], 504.9
- cyano: N#Cc1ccc(Cc2ccccc2)o1, N#Cc1[c]cc(Cc2ccccc2)o1 + [H], 505.2
- nitro: O=[N+]([O-])c1ccc(Cc2ccccc2)o1, O=[N+]([O-])c1[c]cc(Cc2ccccc2)o1 + [H], 509.7

- methylthio: CSC(NC(=O)c1ccccc1)c1ccccc1, CSC([NH])c1ccccc1 + O=[C]c1ccccc1, 395.2
- bromo: O=C(NC(Br)c1ccccc1)c1ccccc1, O=[C]c1ccccc1 + [NH]C(Br)c1ccccc1, 396.4
- mercapto: O=C(NC(S)c1ccccc1)c1ccccc1, O=[C]c1ccccc1 + [NH]C(S)c1ccccc1, 399.5
- chloro: O=C(NC(Cl)c1ccccc1)c1ccccc1, O=[C]c1ccccc1 + [NH]C(Cl)c1ccccc1, 401.8
- hydroxymethyl: O=C(NC(CO)c1ccccc1)c1ccccc1, O=[C]c1ccccc1 + [NH]C(CO)c1ccccc1, 402.3
- fluoro: O=C(NC(F)c1ccccc1)c1ccccc1, O=[C]c1ccccc1 + [NH]C(F)c1ccccc1, 404.4
- H: O=C(NCc1ccccc1)c1ccccc1, O=[C]c1ccccc1 + [NH]Cc1ccccc1, 404.5
- ethyl: CCC(NC(=O)c1ccccc1)c1ccccc1, CCC([NH])c1ccccc1 + O=[C]c1ccccc1, 404.5
- ethynyl: C#CC(NC(=O)c1ccccc1)c1ccccc1, C#CC([NH])c1ccccc1 + O=[C]c1ccccc1, 405.6
- cyano: N#CC(NC(=O)c1ccccc1)c1ccccc1, N#CC([NH])c1ccccc1 + O=[C]c1ccccc1, 406.8
- amino: NC(NC(=O)c1ccccc1)c1ccccc1, [NH]C(N)c1ccccc1 + O=[C]c1ccccc1, 411.0
- hydroxy: O=C(NC(O)c1ccccc1)c1ccccc1, O=[C]c1ccccc1 + [NH]C(O)c1ccccc1, 412.7

Hydrolysis of the C(=O)-N bond with O

substituent: molecule, product, reaction enthalpy (kJ/mol)
- methyl: CCCN(C)C(=O)CC, CCC(=O)O + CCCNC, 23.3
- H: CCCN(C)C(C)=O, CC(=O)O + CCCNC, 24.1
- ethyl: CCCC(=O)N(C)CCC, CCCC(=O)O + CCCNC, 24.3
- methoxy: CCCN(C)C(=O)COC, CCCNC + COCC(=O)O, 29.9
- formyl: CCCN(C)C(=O)CC=O, CCCNC + O=CCC(=O)O, 32.3
- methylthio: CCCN(C)C(=O)CSC, CCCNC + CSCC(=O)O, 32.5
- ethynyl: C#CCC(=O)N(C)CCC, C#CCC(=O)O + CCCNC, 33.4
- acetyl: CCCN(C)C(=O)CC(C)=O, CC(=O)CC(=O)O + CCCNC, 35.1
- chloro: CCCN(C)C(=O)CCl, CCCNC + O=C(O)CCl, 35.1
- bromo: CCCN(C)C(=O)CBr, CCCNC + O=C(O)CBr, 38.1
- cyano: CCCN(C)C(=O)CC#N, CCCNC + N#CCC(=O)O, 38.5
- nitro: CCCN(C)C(=O)C[N+](=O)[O-], CCCNC + O=C(O)C[N+](=O)[O-], 39.6